Conformers, calculated (gas phase, atoms numbered as in the SMILES, hydrogens last, ±0.4 kJ/mol):

CC[C@@](C)(CC(=O)OCF)[C@@]1(NC)C[C@@H]1CN:

conformer: shape | ΔE (kJ/mol)
- 1: C1-C2-C3-C4 60°; C2-C3-C5-C6 -55°; C3-C5-C6-O7 -78°; C5-C6-O8-C9 -175°; C6-O8-C9-F10 83°; hydrogen bond N12-H···N17 2.19 Å | 0.00
- 2: C1-C2-C3-C4 -55°; C2-C3-C5-C6 55°; C3-C5-C6-O7 -87°; C5-C6-O8-C9 -173°; C6-O8-C9-F10 83° | 1.62
- 3: C1-C2-C3-C4 64°; C2-C3-C5-C6 164°; C3-C5-C6-O7 -101°; C5-C6-O8-C9 -176°; C6-O8-C9-F10 173° | 3.91
- 4: C1-C2-C3-C4 58°; C2-C3-C5-C6 -56°; C3-C5-C6-O7 -77°; C5-C6-O8-C9 -179°; C6-O8-C9-F10 179° | 7.53
- 5: C1-C2-C3-C4 -51°; C2-C3-C5-C6 -175°; C3-C5-C6-O7 71°; C5-C6-O8-C9 -178°; C6-O8-C9-F10 -83° | 9.01

CC[C@@](C)(CC(=O)OCF)[C@]1(NC)C[C@@H]1CN:

- 1: C1-C2-C3-C4 60°; C2-C3-C5-C6 70°; C3-C5-C6-O7 106°; C5-C6-O8-C9 178°; C6-O8-C9-F10 86° | 0.00
- 2: C1-C2-C3-C4 -67°; C2-C3-C5-C6 166°; C3-C5-C6-O7 30°; C5-C6-O8-C9 -179°; C6-O8-C9-F10 179° | 1.26
- 3: C1-C2-C3-C4 -57°; C2-C3-C5-C6 172°; C3-C5-C6-O7 76°; C5-C6-O8-C9 178°; C6-O8-C9-F10 -88° | 2.82
- 4: C1-C2-C3-C4 57°; C2-C3-C5-C6 59°; C3-C5-C6-O7 -78°; C5-C6-O8-C9 -178°; C6-O8-C9-F10 83° | 4.43
- 5: C1-C2-C3-C4 -56°; C2-C3-C5-C6 64°; C3-C5-C6-O7 -9°; C5-C6-O8-C9 -177°; C6-O8-C9-F10 83° | 6.59

CC[C@@](C)(CC(=O)OCF)[C@]1(NC)C[C@H]1CN:

- 1: C1-C2-C3-C4 -52°; C2-C3-C5-C6 73°; C3-C5-C6-O7 96°; C5-C6-O8-C9 176°; C6-O8-C9-F10 82°; hydrogen bond N17-H···O7 2.13 Å | 0.00
- 2: C1-C2-C3-C4 -54°; C2-C3-C5-C6 -175°; C3-C5-C6-O7 -85°; C5-C6-O8-C9 179°; C6-O8-C9-F10 -84° | 7.88
- 3: C1-C2-C3-C4 -68°; C2-C3-C5-C6 49°; C3-C5-C6-O7 -18°; C5-C6-O8-C9 180°; C6-O8-C9-F10 82°; hydrogen bond N12-H···O7 2.24 Å | 14.20
- 4: C1-C2-C3-C4 65°; C2-C3-C5-C6 -66°; C3-C5-C6-O7 81°; C5-C6-O8-C9 177°; C6-O8-C9-F10 -176° | 15.77
- 5: C1-C2-C3-C4 68°; C2-C3-C5-C6 177°; C3-C5-C6-O7 -101°; C5-C6-O8-C9 -175°; C6-O8-C9-F10 84° | 16.38

CC[C@@](C)(C[C@](C)(Br)CS(N)(=O)=O)c1n[nH]c(NNC#N)n1:

- 1: C1-C2-C3-C4 -175°; C2-C3-C5-C6 -179°; C3-C5-C6-C7 180°; C5-C6-C9-S10 -81°; C6-C9-S10-N11 40°; hydrogen bond N11-H···N22 1.90 Å; hydrogen bond N19-H···O12 2.08 Å | 0.00
- 2: C1-C2-C3-C4 179°; C2-C3-C5-C6 174°; C3-C5-C6-C7 174°; C5-C6-C9-S10 -76°; C6-C9-S10-N11 42°; hydrogen bond N11-H···N22 2.11 Å; hydrogen bond N19-H···O12 1.88 Å | 5.66
- 3: C1-C2-C3-C4 -178°; C2-C3-C5-C6 178°; C3-C5-C6-C7 -173°; C5-C6-C9-S10 -172°; C6-C9-S10-N11 -74°; hydrogen bond N19-H···O13 2.12 Å | 19.73
- 4: C1-C2-C3-C4 58°; C2-C3-C5-C6 178°; C3-C5-C6-C7 -175°; C5-C6-C9-S10 -74°; C6-C9-S10-N11 26°; hydrogen bond N11-H···N15 2.09 Å | 22.95
- 5: C1-C2-C3-C4 63°; C2-C3-C5-C6 -176°; C3-C5-C6-C7 -169°; C5-C6-C9-S10 -164°; C6-C9-S10-N11 -175° | 33.97

CC[C@@](C)(C/C=N/O)CNc1ncn[nH]1:

- 1: C1-C2-C3-C4 60°; C2-C3-C5-C6 63°; C3-C5-C6-N7 111°; C6-N7-O8-H27 -173°; C2-C3-C9-N10 -52° | 0.00
- 2: C1-C2-C3-C4 -62°; C2-C3-C5-C6 49°; C3-C5-C6-N7 113°; C6-N7-O8-H27 -173°; C2-C3-C9-N10 -62°; hydrogen bond N10-H···N7 2.28 Å | 0.16
- 3: C1-C2-C3-C4 57°; C2-C3-C5-C6 171°; C3-C5-C6-N7 -101°; C6-N7-O8-H27 179°; C2-C3-C9-N10 -65° | 2.41
- 4: C1-C2-C3-C4 -54°; C2-C3-C5-C6 -178°; C3-C5-C6-N7 -7°; C6-N7-O8-H27 -179°; C2-C3-C9-N10 84°; hydrogen bond N15-H···N7 2.04 Å | 4.33
- 5: C1-C2-C3-C4 -52°; C2-C3-C5-C6 85°; C3-C5-C6-N7 -63°; C6-N7-O8-H27 175°; C2-C3-C9-N10 -169°; hydrogen bond N15-H···O8 2.12 Å | 5.48

CC[C@@](C)(CCO)[C@@]12C[C@@H](P(C)C)C[C@@H]1C[C@H]2C(=O)OC:

- 1: C1-C2-C3-C4 -70°; C2-C3-C5-C6 -179°; C3-C5-C6-O7 -71°; C5-C6-O7-H34 113°; C2-C3-C8-C9 -73°; hydrogen bond O7-H···O19 1.87 Å | 0.00
- 2: C1-C2-C3-C4 -68°; C2-C3-C5-C6 -94°; C3-C5-C6-O7 -81°; C5-C6-O7-H34 177°; C2-C3-C8-C9 53° | 3.03
- 3: C1-C2-C3-C4 -48°; C2-C3-C5-C6 77°; C3-C5-C6-O7 -63°; C5-C6-O7-H34 -180°; C2-C3-C8-C9 -49° | 4.35
- 4: C1-C2-C3-C4 -31°; C2-C3-C5-C6 -50°; C3-C5-C6-O7 -66°; C5-C6-O7-H34 -170°; C2-C3-C8-C9 -60° | 6.39
- 5: C1-C2-C3-C4 -31°; C2-C3-C5-C6 -51°; C3-C5-C6-O7 77°; C5-C6-O7-H34 67°; C2-C3-C8-C9 -175° | 8.74